Geometry (computed, isolated molecules, Å, at the energy minimum)

14
C5H7NO
N -1.5348 -2.5223 2.5931
C 0.1501 -0.0925 -0.8598
C -0.7096 -1.9014 2.0741
H 0.2804 -0.0950 1.7396
C 0.1884 -1.1830 -0.0960
H 0.5795 2.1286 -2.1457
H 0.1374 3.1291 -0.7469
C 0.3345 -1.1269 1.3975
H 0.1177 -2.1465 -0.5764
H -1.1011 2.1436 -1.5537
H 1.3003 -1.5263 1.7116
O 0.2626 1.1555 -0.3418
H 0.0469 -0.1549 -1.9368
C -0.0524 2.1921 -1.2590

Structure: CO/C=C\CC#N

20
C9H9NO
H 0.8832 1.6617 1.5585
O 1.2495 -0.1320 3.3324
C -0.3024 -0.5882 -2.6578
C 1.0179 -0.4465 -0.2142
H -0.7606 -0.1489 3.4466
C -0.9407 0.7184 0.8295
C 1.6239 -1.0709 -1.2990
C -0.9145 0.0219 -1.5724
H 1.5418 -0.3980 0.7307
C 0.9672 -1.1424 -2.5213
C 0.1594 0.2559 2.9920
C -0.0740 1.2989 1.9231
H -0.8106 -0.6248 -3.6107
H -1.8925 0.4694 -1.6920
H 2.6102 -1.4976 -1.1871
C -0.2653 0.0925 -0.3372
H -0.6387 2.1118 2.3798
N -2.2049 0.7577 1.0112
H 1.4434 -1.6193 -3.3658
H -2.6924 0.2806 0.2538

Structure: N=C(CC=O)c1ccccc1

20
C6H13F
H 0.3228 1.5653 0.1630
H -0.4220 0.6691 3.0037
H -1.0706 2.0785 2.1520
C 0.2152 -1.7167 -0.9531
H 0.3550 -2.1883 -1.9256
C 1.5861 0.2123 -1.7618
H -2.1689 0.8485 2.7952
H 1.6470 1.2942 -1.8794
C 0.2897 -0.1992 -1.0751
F -2.1649 0.6934 0.1994
H -1.2853 -0.8047 1.1845
C -1.1148 0.2603 1.0194
C -1.2020 1.0113 2.3244
H -0.7436 -2.0521 -0.5604
H 1.0011 0.1337 0.9273
H 2.4488 -0.1105 -1.1749
C 0.1876 0.4872 0.2852
H -0.5496 0.1420 -1.6850
H 1.6669 -0.2407 -2.7496
H 1.0015 -2.0837 -0.2894

Structure: CC(C)C[C@@H](C)F

27
C11H16
H 2.0267 -0.3103 1.0261
H 1.6049 1.3976 -1.5783
H -1.4131 0.6466 -1.3435
H -0.1934 -0.4428 -1.9989
C 0.5872 -1.9194 0.8671
C 1.6394 2.6162 0.2577
H 0.5382 3.6453 -1.3820
C 1.3103 -0.7015 0.3014
C -0.7031 -0.1383 -1.0792
C -0.4481 -2.4498 -0.1168
H 1.3024 -2.7059 1.1113
H -3.6021 -0.3843 2.3690
H 0.0550 -2.7953 -1.0241
C -2.3023 -0.9796 0.6085
H -0.9818 -3.3012 0.3056
C 0.4209 2.9549 -0.5610
H 0.0860 -1.6432 1.7982
H 1.4990 2.4584 1.3176
H 2.5757 3.0792 -0.0133
H -0.5252 3.0186 -0.0426
C 1.0479 1.5956 -0.6695
C -2.9891 -0.6604 1.5475
H -0.1984 0.7296 0.8059
C -1.4500 -1.3590 -0.5227
C 0.3321 0.4020 -0.0964
H -2.1031 -1.7557 -1.3032
H 1.8840 -0.9970 -0.5844

Structure: C#C[C@@H]1CCC[C@@H](C2CC2)C1

21
C7H8N2O3S
N 0.0693 1.3607 1.5661
H -1.0323 -1.7854 -4.4881
C 1.6476 -1.5185 -0.2722
H -0.6083 2.5253 4.1856
O 1.7611 1.3366 3.0560
H -0.6033 3.5464 2.7410
C -0.0465 -1.7826 -2.0716
C 0.5168 0.3108 0.7839
C 0.7144 1.8270 2.6814
N -0.1646 -0.0727 -0.2524
H 2.2957 -2.3157 -0.5922
C 0.0196 2.9488 3.4027
C 0.4842 -1.1220 -0.8587
H -0.7946 1.7757 1.2607
H -1.9425 -2.9135 -3.4713
C -1.7338 -1.8639 -3.6618
O -1.1937 -1.2443 -2.4899
O 0.5064 -2.7083 -2.6154
H 0.7717 3.5760 3.8696
H -2.6474 -1.3234 -3.8785
S 1.9803 -0.5571 1.1052

Structure: COC(=O)c1csc(NC(C)=O)n1

18
C5H7N3O3
O -0.2573 -2.5471 2.2261
C 1.0494 0.1364 -1.1826
H -1.4048 2.6655 1.0902
C 1.5355 0.5290 -2.5522
H 1.3558 -0.2993 -3.2343
C -1.2914 1.6143 1.3023
H 2.6090 0.6901 -2.4993
N -0.4794 -1.8313 1.0194
C -0.6313 0.6292 0.5310
C -0.7910 -0.5089 1.2744
H -0.9983 -3.1565 2.2569
O 1.5755 -0.7607 -0.5412
H 1.0524 1.4224 -2.9406
N -0.0195 0.8334 -0.7155
H -0.4121 1.5429 -1.3074
N -1.8043 1.1302 2.4013
O -1.4762 -0.2319 2.3856
H 0.3882 -1.8577 0.4857

Structure: CC(=O)Nc1cnoc1NO